**Conformers (computed, gas phase, atoms numbered as in the SMILES, hydrogens last, from a machine-learned potential, ±0.4 kJ/mol)**

**C#C[C@H]1CC[C@H](C)[C@H]1C(C)C**

| conformer | shape | energy above the lowest (kJ/mol) |
| --- | --- | --- |
| 1 | C6-C8-C9-C10 179° | 0.0 |
| 2 | C6-C8-C9-C10 -63° | 5.9 |
| 3 | C6-C8-C9-C10 -69° | 12.4 |

**C#C[C@H]1CC[C@@H](C)c2ncccc21**

| conformer | shape | energy above the lowest (kJ/mol) |
| --- | --- | --- |
| 1 | differs in other angles | 0.0 |
| 2 | differs in other angles | 6.9 |